**Enthalpies of isomers (calculated, gas phase, 298.15 K)**

**C14H23NS (±0.011 eV)**

isomer	relative enthalpy (eV)
C(=C/[C@@H]1CC[C@@H]2CCS[C@@H]21)/[C@@H]1CCCNC1	0.000
C(=C/[C@@H]1CC[C@@H]2CCS[C@H]21)/[C@H]1CCCNC1	0.299
C(=C/[C@@H]1CC[C@H]2CCS[C@@H]21)/[C@H]1CCCNC1	0.384
C(=C/[C@@H]1CC[C@@H]2CCS[C@H]21)/[C@@H]1CCCNC1	0.283

**C9H10BrN3 (±0.02 eV)**

isomer	relative enthalpy (eV)
CN(C)c1nc2ccc(Br)cc2[nH]1	0.000
CN(C)c1ccc2nc(Br)[nH]c2c1	0.403

**C9H9NS (±0.02 eV)**

isomer	relative enthalpy (eV)
CC#Cc1ncccc1SC	2.027
SC=C=CCc1ccncc1	2.130
C#CC[C@@H]1N[C@H]1c1cccs1	3.235
C#CCc1cccnc1SC	2.024
Cc1c[nH]c2cc(S)ccc12	0.000
Nc1ccc([C@@H]2C=C2S)cc1	2.463
CS[C@@H]1C=C1c1ccncc1	2.825
N#CCc1ccc(C2CC2)s1	1.564
CSCC#Cc1ccncc1	2.126
CC#CC(=N)Cc1cccs1	2.328
Cc1ccc(CN=C=S)cc1	0.500
N#Cc1ccc(C2CCC2)s1	1.398

**C8H15FO (±0.009 eV)**

isomer	relative enthalpy (eV)
CC(C)(C)[C@@H]1C[C@@H](F)CO1	0.000
CC(C)(C)[C@@H]1C[C@H](F)CO1	0.011